## Conformers, computed (gas phase, atoms numbered as in the SMILES, hydrogens last, ±0.4 kJ/mol)

### c1cnc2c(CN[C@@H]3CC[C@H]4SCCCC[C@@H]4C3)cnnc2n1

conformer: shape, relative energy (kJ/mol)
1: C4-C5-C6-N7 62°; C5-C6-N7-C8 54°; C6-N7-C8-C9 -170°; N7 on C8 equatorial; S12 on C11 equatorial; C16 on C17 equatorial, 0.00
2: C4-C5-C6-N7 62°; C5-C6-N7-C8 52°; C6-N7-C8-C9 -171°; N7 on C8 equatorial; S12 on C11 equatorial; C16 on C17 equatorial, 11.70
3: C4-C5-C6-N7 -64°; C5-C6-N7-C8 -55°; C6-N7-C8-C9 -71°; N7 on C8 equatorial; S12 on C11 equatorial; C16 on C17 equatorial, 12.27
4: C4-C5-C6-N7 171°; C5-C6-N7-C8 170°; C6-N7-C8-C9 -176°; N7 on C8 equatorial; S12 on C11 equatorial; C16 on C17 equatorial, 13.44
5: C4-C5-C6-N7 146°; C5-C6-N7-C8 -57°; C6-N7-C8-C9 -66°; N7 on C8 equatorial; S12 on C11 equatorial; C16 on C17 equatorial, 14.59

### c1cnc2c(CN[C@@H]3CC[C@H]4SCCCC[C@H]4C3)cnnc2n1

1: C4-C5-C6-N7 -171°; C5-C6-N7-C8 -179°; C6-N7-C8-C9 -167°; N7 on C8 axial; S12 on C11 axial; C16 on C17 equatorial, 0.00
2: C4-C5-C6-N7 77°; C5-C6-N7-C8 -174°; C6-N7-C8-C9 -169°; N7 on C8 axial; S12 on C11 axial; C16 on C17 equatorial, 0.61
3: C4-C5-C6-N7 -64°; C5-C6-N7-C8 -102°; C6-N7-C8-C9 -176°; N7 on C8 axial; S12 on C11 axial; C16 on C17 equatorial, 1.19
4: C4-C5-C6-N7 63°; C5-C6-N7-C8 51°; C6-N7-C8-C9 -171°; N7 on C8 equatorial; S12 on C11 equatorial; C16 on C17 axial, 1.45
5: C4-C5-C6-N7 -63°; C5-C6-N7-C8 -54°; C6-N7-C8-C9 -70°; N7 on C8 equatorial; S12 on C11 equatorial; C16 on C17 axial, 12.79

### c1cnc2c(/N=N/[C@@H]3CCNC3)cncc2n1

1: C4-C5-N6-N7 -134°; N6-N7-C8-C9 28°, 0.00
2: C4-C5-N6-N7 143°; N6-N7-C8-C9 -120°, 5.57
3: C4-C5-N6-N7 142°; N6-N7-C8-C9 -122°, 5.67
4: C4-C5-N6-N7 -143°; N6-N7-C8-C9 -119°, 6.04
5: C4-C5-N6-N7 145°; N6-N7-C8-C9 -130°, 8.80